Bond strengths (calculated, gas phase, 298.15 K, some bonds left out, ±2 kJ/mol)

**CCC(=O)N(C)CCN**

| bond | radicals formed | bond dissociation enthalpy (kJ/mol) |
| --- | --- | --- |
| C-C | [CH3] + [CH2]C(=O)N(C)CCN | 365.3 |
| C-C | [CH2]C + CN([C]=O)CCN | 357.0 |
| C-N | CC[C]=O + C[N]CCN | 376.0 |
| C-N | CCC(=O)[N]CCN + [CH3] | 368.5 |
| C-N | CCC(=O)[N]C + [CH2]CN | 380.1 |
| C-C | [CH2]N(C)C(=O)CC + [CH2]N | 314.3 |
| C-N | [CH2]CN(C)C(=O)CC + [NH2] | 365.9 |
| C-H | [CH2]CC(=O)N(C)CCN + [H] | 425.5 |
| C-H | C[CH]C(=O)N(C)CCN + [H] | 394.8 |
| C-H | [CH2]N(CCN)C(=O)CC + [H] | 386.3 |
| C-H | CCC(=O)N(C)[CH]CN + [H] | 396.7 |
| C-H | CCC(=O)N(C)C[CH]N + [H] | 378.1 |
| N-H | CCC(=O)N(C)CC[NH] + [H] | 416.8 |

**CCC(=O)N(C)CCO**

| bond | radicals formed | bond dissociation enthalpy (kJ/mol) |
| --- | --- | --- |
| C-C | [CH3] + [CH2]C(=O)N(C)CCO | 359.8 |
| C-C | [CH2]C + CN([C]=O)CCO | 358.8 |
| C-N | CC[C]=O + C[N]CCO | 373.5 |
| C-N | CCC(=O)[N]CCO + [CH3] | 365.5 |
| C-N | CCC(=O)[N]C + [CH2]CO | 380.1 |
| C-C | [CH2]N(C)C(=O)CC + [CH2]O | 332.5 |
| C-O | [CH2]CN(C)C(=O)CC + [OH] | 402.0 |
| C-H | [CH2]CC(=O)N(C)CCO + [H] | 422.8 |
| C-H | [CH2]N(CCO)C(=O)CC + [H] | 381.8 |
| C-H | CCC(=O)N(C)[CH]CO + [H] | 394.9 |
| C-H | CCC(=O)N(C)C[CH]O + [H] | 384.5 |
| O-H | CCC(=O)N(C)CC[O] + [H] | 438.7 |

**CCC(=O)N(C)CCOC**

| bond | radicals formed | bond dissociation enthalpy (kJ/mol) |
| --- | --- | --- |
| C-C | [CH3] + [CH2]C(=O)N(C)CCOC | 362.8 |
| C-C | [CH2]C + COCCN(C)[C]=O | 357.0 |
| C-N | CC[C]=O + C[N]CCOC | 384.7 |
| C-N | CCC(=O)[N]CCOC + [CH3] | 368.9 |
| C-N | CCC(=O)[N]C + [CH2]COC | 380.7 |
| C-C | [CH2]N(C)C(=O)CC + [CH2]OC | 331.5 |
| C-O | [CH2]CN(C)C(=O)CC + C[O] | 366.0 |
| C-O | CCC(=O)N(C)CC[O] + [CH3] | 348.7 |
| C-H | [CH2]CC(=O)N(C)CCOC + [H] | 425.2 |
| C-H | C[CH]C(=O)N(C)CCOC + [H] | 393.7 |
| C-H | [CH2]N(CCOC)C(=O)CC + [H] | 391.3 |
| C-H | CCC(=O)N(C)[CH]COC + [H] | 390.0 |
| C-H | CCC(=O)N(C)C[CH]OC + [H] | 400.1 |
| C-H | [CH2]OCCN(C)C(=O)CC + [H] | 402.7 |

**CCC(=O)N(C)CCc1ccccc1**

| bond | radicals formed | bond dissociation enthalpy (kJ/mol) |
| --- | --- | --- |
| C-C | [CH3] + [CH2]C(=O)N(C)CCc1ccccc1 | 364.8 |
| C-C | [CH2]C + CN([C]=O)CCc1ccccc1 | 358.4 |
| C-N | CC[C]=O + C[N]CCc1ccccc1 | 384.1 |
| C-N | CCC(=O)[N]CCc1ccccc1 + [CH3] | 376.3 |
| C-N | CCC(=O)[N]C + [CH2]Cc1ccccc1 | 384.3 |
| C-C | [CH2]N(C)C(=O)CC + [CH2]c1ccccc1 | 297.5 |
| C-C | [CH2]CN(C)C(=O)CC + [c]1ccccc1 | 440.9 |
| C-H | [CH2]CC(=O)N(C)CCc1ccccc1 + [H] | 425.7 |
| C-H | C[CH]C(=O)N(C)CCc1ccccc1 + [H] | 395.1 |
| C-H | [CH2]N(CCc1ccccc1)C(=O)CC + [H] | 386.9 |
| C-H | CCC(=O)N(C)[CH]Cc1ccccc1 + [H] | 405.0 |
| C-H | CCC(=O)N(C)C[CH]c1ccccc1 + [H] | 374.6 |
| C-H | CCC(=O)N(C)CCc1[c]cccc1 + [H] | 470.5 |
| C-H | CCC(=O)N(C)CCc1c[c]ccc1 + [H] | 471.4 |
| C-H | CCC(=O)N(C)CCc1cc[c]cc1 + [H] | 472.7 |

**CCC(=O)N(C)CCl**

| bond | radicals formed | bond dissociation enthalpy (kJ/mol) |
| --- | --- | --- |
| C-C | [CH3] + [CH2]C(=O)N(C)CCl | 364.5 |
| C-C | [CH2]C + CN([C]=O)CCl | 363.2 |
| C-N | CC[C]=O + C[N]CCl | 385.0 |
| C-N | CCC(=O)[N]CCl + [CH3] | 384.7 |
| C-N | CCC(=O)[N]C + [CH2]Cl | 377.0 |
| C-Cl | [CH2]N(C)C(=O)CC + [Cl] | 326.7 |
| C-H | [CH2]CC(=O)N(C)CCl + [H] | 426.6 |
| C-H | C[CH]C(=O)N(C)CCl + [H] | 394.5 |
| C-H | [CH2]N(CCl)C(=O)CC + [H] | 396.6 |
| C-H | CCC(=O)N(C)[CH]Cl + [H] | 400.0 |

**CCC(=O)N(C)CN**

| bond | radicals formed | bond dissociation enthalpy (kJ/mol) |
| --- | --- | --- |
| C-C | [CH3] + [CH2]C(=O)N(C)CN | 362.7 |
| C-C | [CH2]C + CN([C]=O)CN | 355.9 |
| C-N | CC[C]=O + C[N]CN | 376.4 |
| C-N | CCC(=O)[N]CN + [CH3] | 369.8 |
| C-N | CCC(=O)[N]C + [CH2]N | 356.7 |
| C-N | [CH2]N(C)C(=O)CC + [NH2] | 336.1 |
| C-H | [CH2]CC(=O)N(C)CN + [H] | 425.4 |
| C-H | C[CH]C(=O)N(C)CN + [H] | 392.5 |
| C-H | [CH2]N(CN)C(=O)CC + [H] | 380.5 |
| C-H | CCC(=O)N(C)[CH]N + [H] | 389.2 |
| N-H | CCC(=O)N(C)C[NH] + [H] | 423.5 |